Enthalpies of isomers of C11H20O, computed (gas phase, 298.15 K, from a machine-learned potential, ±0.9 kJ/mol)

| isomer | ΔH relative to the lowest isomer listed (kJ/mol) |
| --- | --- |
| C=C[C@H](CC)O/C=C/C(C)(C)C | 0.0 |
| C=C[C@H](CC)O/C=C\C(C)(C)C | 2.3 |